Calculated conformers (isolated molecules, atoms numbered as in the SMILES, hydrogens last, from a machine-learned potential, ±0.4 kJ/mol):

**C=C(NO)N1CC[C@@H](C(=O)OC)[C@H](OC)C1**

conformer	shape	relative energy (kJ/mol)
1	C1-C2-N3-O4 113°; C2-N3-O4-H20 92°; C1-C2-N5-C6 -15°; C7-C8-C9-O10 84°; C8-C9-O11-C12 177°; hydrogen bond O4-H···O14 1.96 Å	0.00
2	C1-C2-N3-O4 -124°; C2-N3-O4-H20 44°; C1-C2-N5-C6 -143°; C7-C8-C9-O10 83°; C8-C9-O11-C12 178°	2.23
3	C1-C2-N3-O4 115°; C2-N3-O4-H20 126°; C1-C2-N5-C6 -45°; C7-C8-C9-O10 83°; C8-C9-O11-C12 177°	5.11
4	C1-C2-N3-O4 -123°; C2-N3-O4-H20 42°; C1-C2-N5-C6 -2°; C7-C8-C9-O10 128°; C8-C9-O11-C12 -178°	5.29
5	C1-C2-N3-O4 38°; C2-N3-O4-H20 -120°; C1-C2-N5-C6 -105°; C7-C8-C9-O10 134°; C8-C9-O11-C12 -178°	10.22

**C=C(C)/C=C\C(=O)OCc1ccc(Cl)cc1**

conformer	shape	relative energy (kJ/mol)
1	C1-C2-C4-C5 -173°; C4-C5-C6-O7 47°; C5-C6-O8-C9 178°; C6-O8-C9-C10 -79°; O8-C9-C10-C11 -75°	0.00
2	C1-C2-C4-C5 177°; C4-C5-C6-O7 -49°; C5-C6-O8-C9 -176°; C6-O8-C9-C10 79°; O8-C9-C10-C11 76°	0.08
3	C1-C2-C4-C5 172°; C4-C5-C6-O7 -43°; C5-C6-O8-C9 -178°; C6-O8-C9-C10 81°; O8-C9-C10-C11 77°	0.09
4	C1-C2-C4-C5 -171°; C4-C5-C6-O7 32°; C5-C6-O8-C9 -175°; C6-O8-C9-C10 84°; O8-C9-C10-C11 80°	1.97
5	C1-C2-C4-C5 -172°; C4-C5-C6-O7 33°; C5-C6-O8-C9 -177°; C6-O8-C9-C10 -179°; O8-C9-C10-C11 81°	5.11